## Geometry (computed, isolated molecules, Å, at the energy minimum)

40
C14H20N4SSi
H 2.0575 -0.5224 0.4929
S 2.5558 0.0282 -2.3218
H 0.1290 0.9410 -3.2189
H 0.1528 -4.2836 -0.2968
C 1.3829 2.0165 -0.7148
H 2.5105 -2.1095 -0.0907
H 1.5553 -3.6074 2.3989
C -0.5633 -3.4914 -0.0711
H -0.9652 3.0439 1.0768
H -0.3574 -0.2959 3.2305
H -1.5095 2.1753 -2.0838
N -2.8211 1.3639 1.6641
N 1.8872 1.9808 0.5454
C -2.8057 0.6806 0.5140
C -1.0414 -0.0622 2.4259
H 2.6309 2.3497 -2.4306
C 1.8365 1.6818 -2.0958
N -0.1192 2.7629 0.6092
N 0.9630 2.4277 1.3550
H -3.5232 0.9961 -0.2341
H -0.9571 -3.1254 -1.0203
C 0.8640 -2.7777 2.5536
H 0.7320 2.4646 -3.8312
C 1.3051 -0.9829 -1.4747
C -1.9539 0.9713 2.6019
H -1.3908 -3.9348 0.4841
H -2.0014 -0.8779 -0.7013
H 1.1419 -1.8599 -2.1005
H 0.0393 -3.1378 3.1696
C 0.5231 1.9101 -2.9192
C -1.9385 -0.3730 0.2550
Si 0.2590 -2.1329 0.9128
H -0.6383 3.6891 -2.3030
H 1.3962 -2.0078 3.1135
C -1.0055 -0.7688 1.2212
C 1.6857 -1.3924 -0.0539
C 0.1125 2.5024 -0.6874
C -0.5265 2.6414 -2.0230
H -1.9790 1.5233 3.5332
H 0.3766 -0.4072 -1.4846
SMILES: C[Si](C)(CCS[C@H]1CCc2[nH]nnc21)c1ccncc1